## Enthalpies of homolysis (calculated, isolated molecules, 298.15 K, ±0.5 kcal/mol)

### FC(F)C1CCOCC1

| bond | radicals formed | enthalpy of homolysis (kcal/mol) |
| --- | --- | --- |
| C-F | [F] + F[CH]C1CCOCC1 | 121.8 |
| C-H | F[C](F)C1CCOCC1 + [H] | 101.5 |
| C-H | FC(F)C1[CH]COCC1 + [H] | 100.8 |
| C-H | FC(F)[C]1CCOCC1 + [H] | 99.3 |
| C-H | FC(F)C1C[CH]OCC1 + [H] | 96.3 |
| C-C | F[CH]F + [CH]1CCOCC1 | 95.4 |

### COC(=O)C1C=CC=CC=C1

| bond | radicals formed | enthalpy of homolysis (kcal/mol) |
| --- | --- | --- |
| C-H | COC(=O)C1[C]=CC=CC=C1 + [H] | 110.3 |
| C-H | COC(=O)C1C=C[C]=CC=C1 + [H] | 108.3 |
| C-H | COC(=O)C1C=[C]C=CC=C1 + [H] | 107.7 |
| C-O | C[O] + O=[C]C1C=CC=CC=C1 | 100.7 |
| C-H | [CH2]OC(=O)C1C=CC=CC=C1 + [H] | 99.5 |
| C-O | [CH3] + [O]C(=O)C1C=CC=CC=C1 | 87.9 |
| C-H | COC(=O)[C]1C=CC=CC=C1 + [H] | 69.5 |
| C-C | CO[C]=O + [CH]1C=CC=CC=C1 | 66.8 |

### NCCC(N)O

| bond | radicals formed | enthalpy of homolysis (kcal/mol) |
| --- | --- | --- |
| O-H | NCCC(N)[O] + [H] | 108.3 |
| N-H | [NH]C(O)CCN + [H] | 101.8 |
| C-H | NC[CH]C(N)O + [H] | 100.9 |
| N-H | [NH]CCC(N)O + [H] | 100.6 |
| C-O | N[CH]CCN + [OH] | 97.5 |
| C-H | NCC[C](N)O + [H] | 93.0 |
| C-H | N[CH]CC(N)O + [H] | 92.7 |
| C-C | [CH2]CN + N[CH]O | 90.1 |
| C-N | [NH2] + [CH2]CC(N)O | 88.8 |
| C-N | NCC[CH]O + [NH2] | 87.0 |
| C-C | [CH2]N + [CH2]C(N)O | 86.1 |

### C=CC(N=C=O)C(=C)C

| bond | radicals formed | enthalpy of homolysis (kcal/mol) |
| --- | --- | --- |
| C-H | [CH]=C(C)C(C=C)N=C=O + [H] | 112.3 |
| C-H | [CH]=CC(N=C=O)C(=C)C + [H] | 111.1 |
| C-H | C=[C]C(N=C=O)C(=C)C + [H] | 109.3 |
| C-C | C=[C]C(C=C)N=C=O + [CH3] | 101.5 |
| C-H | [CH2]C(=C)C(C=C)N=C=O + [H] | 89.0 |
| C-C | [CH]=C + C=C(C)[CH]N=C=O | 82.1 |
| C-C | C=C[CH]N=C=O + C=[C]C | 79.0 |
| C-H | C=C[C](N=C=O)C(=C)C + [H] | 72.8 |
| C-N | C=C[CH]C(=C)C + [N]=C=O | 68.2 |

### COC(=O)CSSCC(F)(F)F

| bond | radicals formed | enthalpy of homolysis (kcal/mol) |
| --- | --- | --- |
| C-F | COC(=O)CSSC[C](F)F + [F] | 125.6 |
| C-H | [CH2]OC(=O)CSSCC(F)(F)F + [H] | 100.0 |
| C-O | C[O] + O=[C]CSSCC(F)(F)F | 99.9 |
| C-H | COC(=O)CSS[CH]C(F)(F)F + [H] | 96.4 |
| C-C | [CH2]SSCC(=O)OC + F[C](F)F | 94.0 |
| C-H | COC(=O)[CH]SSCC(F)(F)F + [H] | 89.5 |
| C-O | [CH3] + [O]C(=O)CSSCC(F)(F)F | 88.3 |
| C-C | CO[C]=O + [CH2]SSCC(F)(F)F | 87.3 |
| S-S | COC(=O)C[S] + FC(F)(F)C[S] | 66.9 |
| C-S | COC(=O)CS[S] + [CH2]C(F)(F)F | 61.2 |
| C-S | [CH2]C(=O)OC + FC(F)(F)CS[S] | 56.2 |

### CCc1cccc2cc(OC)[nH]c12

| bond | radicals formed | enthalpy of homolysis (kcal/mol) |
| --- | --- | --- |
| C-H | CCc1cccc2[c]c(OC)[nH]c12 + [H] | 120.5 |
| C-H | CCc1cc[c]c2cc(OC)[nH]c12 + [H] | 113.2 |
| C-H | CCc1[c]ccc2cc(OC)[nH]c12 + [H] | 113.0 |
| C-H | CCc1c[c]cc2cc(OC)[nH]c12 + [H] | 112.7 |
| C-O | CCc1cccc2c[c][nH]c12 + C[O] | 108.8 |
| C-C | [CH2]C + COc1cc2ccc[c]c2[nH]1 | 103.3 |
| C-H | [CH2]Cc1cccc2cc(OC)[nH]c12 + [H] | 100.7 |
| C-H | [CH2]Oc1cc2cccc(CC)c2[nH]1 + [H] | 98.9 |
| C-H | C[CH]c1cccc2cc(OC)[nH]c12 + [H] | 87.0 |
| N-H | CCc1cccc2c1[N]C(OC)=C2 + [H] | 82.7 |
| C-C | [CH3] + [CH2]c1cccc2cc(OC)[nH]c12 | 76.7 |
| C-O | CCc1cccc2cc([O])[nH]c12 + [CH3] | 47.9 |